# Geometry, calculated (gas phase, Å, at the energy minimum)

## CN(C)c1cccc(O)c1F, C8H10FNO

21
C8H10FNO
N 0.400 -1.086 -0.941
H 1.824 -2.425 -1.609
H -0.660 -2.653 0.021
C 1.022 0.422 0.917
H -0.458 -2.808 -1.735
C -0.959 0.824 -0.328
C 1.711 -1.690 -0.815
H -2.815 2.302 -0.576
H 2.484 -0.934 -0.931
C -0.380 2.328 1.444
C 0.751 1.560 1.672
H -1.620 -1.652 -1.088
H 1.857 -2.202 0.146
C -1.246 1.950 0.425
O -2.348 2.701 0.164
H 1.906 -0.158 1.132
F -1.819 0.546 -1.339
H -0.602 3.210 2.023
C -0.646 -2.102 -0.929
C 0.163 0.021 -0.111
H 1.435 1.844 2.459

Rotational constants (GHz): 1.861, 0.921, 0.647

## COC(=O)c1c(C(C)C)cccc1N(C)C, C13H19NO2

35
C13H19NO2
C 1.370 -1.504 -3.159
H 0.528 2.158 2.906
C 2.203 -1.145 -0.443
H -4.009 -0.948 -1.249
H 1.172 -2.487 -2.737
N 0.750 -0.479 -2.338
H -0.965 -1.248 3.505
C -0.731 0.522 2.260
H -3.807 0.710 -0.611
H 0.932 -1.457 -4.155
H -3.234 0.319 -2.242
C 2.414 -1.185 0.930
C -0.815 -0.174 3.614
C 0.295 -0.090 1.330
O -1.403 1.608 -0.904
H 3.320 -1.631 1.317
H 2.943 -1.554 -1.115
C 0.086 -0.075 -0.050
C -3.376 -0.069 -1.236
H -1.649 0.233 4.184
H 2.455 -1.375 -3.265
H 0.559 1.613 -2.275
C 1.036 -0.575 -0.949
O -2.124 -0.506 -0.696
C -1.198 0.457 -0.603
C 1.041 0.849 -2.877
H 2.123 1.042 -2.904
H -1.708 0.421 1.781
H -0.448 2.530 1.479
H 1.668 -0.692 2.871
H -1.203 2.472 3.078
C -0.447 2.015 2.438
H 0.089 -0.012 4.202
C 1.480 -0.653 1.808
H 0.653 0.908 -3.893

Rotational constants (GHz): 0.665, 0.479, 0.336

## COC(=O)c1c(C=O)cccc1OC(C)=O, C11H10O5

26
C11H10O5
C 1.120 -0.046 0.821
C -1.255 1.264 3.251
H -1.456 2.213 2.756
C 3.014 -1.321 0.076
C 2.503 -1.321 -1.212
H -3.329 0.615 -0.625
H 0.045 0.062 -3.154
C 2.319 -0.683 1.096
H -2.169 0.876 3.686
O 0.530 0.635 1.871
O -1.016 1.728 -0.302
H -2.810 1.319 -2.169
C 0.840 -0.654 -2.906
H 3.953 -1.810 0.290
H -3.434 -0.356 -2.122
O -1.354 -0.600 1.728
C 1.291 -0.690 -1.486
C -0.750 0.311 2.219
H -0.502 1.436 4.016
O 1.335 -1.346 -3.765
O -1.567 -0.155 -1.393
C 0.579 -0.046 -0.465
C -0.734 0.626 -0.702
H 2.694 -0.663 2.109
H 3.028 -1.794 -2.029
C -2.874 0.402 -1.589

Rotational constants (GHz): 0.761, 0.493, 0.328

## COC(=O)c1c(N)cccc1Cc1ccccc1, C15H15NO2

33
C15H15NO2
C -3.850 0.239 0.340
H 3.220 -3.143 0.889
H 1.279 0.235 -3.319
H 0.001 2.634 2.659
H -4.826 -0.014 0.728
C 1.593 -0.259 -2.410
C 2.510 -1.307 -2.467
C -2.087 1.846 -0.001
C -1.825 -0.398 -0.805
O 0.736 -0.911 2.232
H -3.932 2.281 1.001
H 2.136 -2.240 1.832
C 2.888 -1.966 -1.317
H 0.790 1.293 3.537
C -1.311 0.890 -0.656
C 2.356 -1.593 -0.074
O 0.722 1.184 1.464
C -3.347 1.527 0.493
H 2.918 -1.615 -3.420
C 0.934 -0.129 1.325
H -1.231 -1.154 -1.302
H 0.413 2.139 -0.684
H 3.591 -2.787 -1.359
H -1.694 2.847 0.129
C 1.066 0.157 -1.195
C 1.459 -0.505 -0.011
C 0.133 1.560 2.714
C -3.084 -0.722 -0.310
C 0.041 1.268 -1.219
H -0.088 1.566 -2.262
H -3.464 -1.727 -0.430
N 2.780 -2.256 1.058
H -0.826 1.062 2.839

Rotational constants (GHz): 0.687, 0.338, 0.284

## COC(=O)c1c(OC)cccc1C(F)(F)F, C10H9F3O3

25
C10H9F3O3
C -0.792 -1.288 2.410
C -0.490 0.550 0.890
C 0.856 0.339 -1.189
O 2.016 0.637 -1.303
F 2.630 -2.309 -0.260
C 0.434 1.110 -3.338
H 1.193 0.471 -3.780
F 1.095 -2.281 -1.769
H -1.603 0.667 2.729
C 0.485 -1.598 0.405
O -0.069 0.516 -2.135
H -1.207 -1.680 3.327
C -1.020 0.041 2.072
C -1.381 2.702 1.304
C 0.266 -0.272 0.046
C 1.324 -2.494 -0.468
H 0.127 -3.145 1.846
H -0.916 2.800 2.286
H -2.408 2.353 1.417
C -0.043 -2.112 1.586
H -0.422 1.204 -3.995
F 1.070 -3.786 -0.232
H -1.376 3.662 0.801
H 0.866 2.084 -3.122
O -0.636 1.829 0.473

Rotational constants (GHz): 0.689, 0.498, 0.325